Computed vibrations (gas phase, harmonic)

O=CC[C@H](CCl)c1ccco1, C8H9ClO2:

Frequencies (harmonic, cm-1): 41, 53, 68, 129, 144, 210, 221, 233, 304, 426, 510, 600, 608, 674, 716, 748, 752, 794, 821, 878, 896, 902, 928, 962, 991, 1031, 1066, 1100, 1136, 1167, 1201, 1217, 1238, 1262, 1308, 1315, 1357, 1401, 1420, 1434, 1457, 1494, 1552, 1642, 1779, 2938, 3032, 3035, 3076, 3111, 3179, 3259, 3270, 3294
Zero-point energy: 409 kJ/mol
Entropy at 298.15 K (vibrations below 60 cm^-1 counted as 60): 433.4 J/(mol K)
Rotational constants (GHz): 1.453, 0.647, 0.540

Nc1nc2ccc(S)cc2[nH]1, C7H7N3S:

Frequencies (harmonic, cm-1): 51, 94, 185, 201, 264, 287, 325, 362, 368, 389, 440, 511, 566, 601, 655, 706, 715, 760, 766, 830, 863, 873, 932, 950, 966, 1022, 1090, 1133, 1144, 1231, 1250, 1300, 1325, 1351, 1474, 1497, 1522, 1597, 1622, 1656, 1689, 2691, 3196, 3200, 3213, 3563, 3667, 3674
Zero-point energy: 351 kJ/mol
Entropy at 298.15 K (vibrations below 60 cm^-1 counted as 60): 405.4 J/(mol K)
Rotational constants (GHz): 3.217, 0.522, 0.451

CC(=O)Nc1nnc2c([C@H](O)CO)c(O)cc(C(F)(F)F)c2n1, C12H11F3N4O4:

Frequencies (harmonic, cm-1): 28, 42, 49, 51, 59, 82, 106, 113, 120, 155, 159, 199, 205, 221, 253, 280, 308, 312, 323, 340, 348, 352, 389, 441, 443, 468, 494, 513, 531, 540, 548, 562, 564, 573, 610, 653, 699, 704, 718, 728, 753, 760, 768, 810, 842, 872, 902, 944, 962, 974, 1024, 1036, 1047, 1063, 1084, 1102, 1125, 1147, 1194, 1200, 1210, 1214, 1267, 1284, 1291, 1314, 1348, 1350, 1382, 1389, 1398, 1412, 1418, 1444, 1457, 1462, 1483, 1500, 1509, 1534, 1549, 1595, 1645, 1669, 1772, 3055, 3063, 3068, 3123, 3143, 3178, 3220, 3557, 3594, 3760, 3843
Zero-point energy: 636 kJ/mol
Entropy at 298.15 K (vibrations below 60 cm^-1 counted as 60): 622.9 J/(mol K)
Rotational constants (GHz): 0.355, 0.180, 0.126

CC(=O)c1c[nH]c2cc(C(C)C)ccc12, C13H15NO:

Frequencies (harmonic, cm-1): 38, 55, 71, 104, 113, 146, 204, 219, 232, 259, 262, 269, 326, 390, 399, 440, 453, 453, 511, 557, 575, 625, 646, 648, 665, 756, 777, 799, 829, 847, 864, 896, 932, 944, 961, 972, 987, 1042, 1046, 1065, 1120, 1139, 1149, 1162, 1195, 1217, 1273, 1288, 1323, 1343, 1349, 1371, 1385, 1402, 1409, 1422, 1449, 1479, 1485, 1488, 1492, 1497, 1509, 1513, 1545, 1575, 1617, 1676, 1724, 3029, 3031, 3033, 3045, 3104, 3109, 3114, 3116, 3117, 3163, 3170, 3178, 3223, 3257, 3684
Zero-point energy: 660 kJ/mol
Entropy at 298.15 K (vibrations below 60 cm^-1 counted as 60): 497.1 J/(mol K)
Rotational constants (GHz): 1.518, 0.313, 0.275